# Acidities (computed, gas phase, 298.15 K, machine-learned potential, ±0.5 kcal/mol)

## CC(C)(CF)C(N)=O

{"ion_formed": "CC(C)(CF)C([NH-])=O", "atom": "N", "deprotonation_enthalpy_kcal_per_mol": 355.0}

## CC(C)(CF)S(C)(=O)=O

{"ion_formed": "[CH2-]S(=O)(=O)C(C)(C)CF", "atom": "C", "deprotonation_enthalpy_kcal_per_mol": 360.7}